Calculated conformers (isolated molecules, atoms numbered as in the SMILES, hydrogens last, machine-learned potential, ±0.4 kJ/mol)

C#C[C@@H]1CCC(=O)[C@H](OC(C)=O)C1:

conformer: shape | relative energy (kJ/mol)
1: C6-C8-O9-C10 73°; C8-O9-C10-C11 -172° | 0.00
2: C6-C8-O9-C10 151°; C8-O9-C10-C11 180° | 6.95
3: C6-C8-O9-C10 -59°; C8-O9-C10-C11 171° | 10.18
4: C6-C8-O9-C10 165°; C8-O9-C10-C11 178° | 11.18
5: C6-C8-O9-C10 79°; C8-O9-C10-C11 -171° | 17.82

C#C[C@@H]1CCC(=O)[C@@H](S(C)(=O)=O)C1:

1: C6-C8-S9-C10 -68° | 0.00
2: C6-C8-S9-C10 -57° | 6.07
3: C6-C8-S9-C10 56° | 9.13
4: C6-C8-S9-C10 -68° | 10.20
5: C6-C8-S9-C10 -70° | 12.90

C#C[C@@H]1CCC(=O)[C@H](S(C)(=O)=O)C1:

1: C6-C8-S9-C10 57° | 0.00
2: C6-C8-S9-C10 -57° | 0.69
3: C6-C8-S9-C10 67° | 0.85
4: C6-C8-S9-C10 78° | 1.07